Conformers (computed, isolated molecules, atoms numbered as in the SMILES, hydrogens last, machine-learned potential, ±0.004 eV):

CS(=O)(=O)[C@@H]1CC[C@@H](/C=C/COC(=O)[C@@H](N)c2nnno2)CCN1

conformer,shape,energy above the lowest (eV)
1,C1-S2-C5-C6 62°; C7-C8-C9-C10 -38°; C9-C10-C11-O12 -122°; C10-C11-O12-C13 74°; C11-O12-C13-O14 5°; hydrogen bond N16-H···O3 2.01 Å; hydrogen bond N24-H···O4 2.29 Å,0.000
2,C1-S2-C5-C6 51°; C7-C8-C9-C10 -24°; C9-C10-C11-O12 -96°; C10-C11-O12-C13 84°; C11-O12-C13-O14 12°; hydrogen bond N24-H···O4 2.23 Å,0.013
3,C1-S2-C5-C6 60°; C7-C8-C9-C10 11°; C9-C10-C11-O12 119°; C10-C11-O12-C13 -176°; C11-O12-C13-O14 0°; hydrogen bond N24-H···O4 2.28 Å,0.104
4,C1-S2-C5-C6 59°; C7-C8-C9-C10 122°; C9-C10-C11-O12 2°; C10-C11-O12-C13 -170°; C11-O12-C13-O14 -1°; hydrogen bond N24-H···O4 2.29 Å,0.200
5,C1-S2-C5-C6 -171°; C7-C8-C9-C10 10°; C9-C10-C11-O12 -118°; C10-C11-O12-C13 178°; C11-O12-C13-O14 1°,0.212

CS(=O)(=O)[C@@H]1CC[C@H](/C=C\COC(=O)[C@@H](N)c2nnno2)CCN1

conformer,shape,energy above the lowest (eV)
1,C1-S2-C5-C6 62°; C7-C8-C9-C10 120°; C9-C10-C11-O12 81°; C10-C11-O12-C13 -175°; C11-O12-C13-O14 -3°,0.000
2,C1-S2-C5-C6 61°; C7-C8-C9-C10 137°; C9-C10-C11-O12 83°; C10-C11-O12-C13 -179°; C11-O12-C13-O14 -1°,0.003
3,C1-S2-C5-C6 -169°; C7-C8-C9-C10 121°; C9-C10-C11-O12 -113°; C10-C11-O12-C13 85°; C11-O12-C13-O14 1°,0.055
4,C1-S2-C5-C6 -74°; C7-C8-C9-C10 115°; C9-C10-C11-O12 113°; C10-C11-O12-C13 -84°; C11-O12-C13-O14 -8°,0.071
5,C1-S2-C5-C6 -66°; C7-C8-C9-C10 -54°; C9-C10-C11-O12 108°; C10-C11-O12-C13 174°; C11-O12-C13-O14 -6°,0.167